Calculated conformers of C=CC[C@@H](O)Cc1ccc(Cl)cc1 (isolated molecules, atoms numbered as in the SMILES, hydrogens last, machine-learned potential, ±0.004 eV)

conformer: shape | energy above the lowest (eV)
- 1: C1-C2-C3-C4 -105°; C2-C3-C4-O5 63°; C3-C4-O5-H20 -45°; C3-C4-C6-C7 67°; C4-C6-C7-C8 73° | 0.000
- 2: C1-C2-C3-C4 -106°; C2-C3-C4-O5 61°; C3-C4-O5-H20 -49°; C3-C4-C6-C7 173°; C4-C6-C7-C8 79° | 0.018
- 3: C1-C2-C3-C4 119°; C2-C3-C4-O5 169°; C3-C4-O5-H20 178°; C3-C4-C6-C7 179°; C4-C6-C7-C8 -82° | 0.020
- 4: C1-C2-C3-C4 121°; C2-C3-C4-O5 62°; C3-C4-O5-H20 -179°; C3-C4-C6-C7 -179°; C4-C6-C7-C8 95° | 0.021
- 5: C1-C2-C3-C4 100°; C2-C3-C4-O5 -62°; C3-C4-O5-H20 47°; C3-C4-C6-C7 60°; C4-C6-C7-C8 70° | 0.039